Heats of reaction (computed, isolated molecules, 298.15 K, ±3 kJ/mol)

{"reaction": "Cc1ccc2cccc(N)c2c1 + ClCl (chlorine) -> Nc1cccc2ccc(CCl)cc12 + Cl (hydrogen chloride)", "type": "chlorination of a saturated carbon", "delta_h_kj_per_mol": -115}
{"reaction": "Cc1ccc2cccc(N)c2c1 + ClCl (chlorine) -> Cc1ccc2c(Cl)ccc(N)c2c1 + Cl (hydrogen chloride)", "type": "chlorination of the aromatic ring", "delta_h_kj_per_mol": -122}
{"reaction": "Cc1ccc2cccc(N)c2c1 + O[N+](=O)[O-] (nitric acid) -> Cc1cc2c(N)cccc2cc1[N+](=O)[O-] + O (water)", "type": "nitration of the aromatic ring with nitric acid", "delta_h_kj_per_mol": -120}
{"reaction": "Cc1ccc2cccc(N)c2c1 + ClCl (chlorine) -> Cc1ccc2cc(Cl)cc(N)c2c1 + Cl (hydrogen chloride)", "type": "chlorination of the aromatic ring", "delta_h_kj_per_mol": -125}
{"reaction": "Cc1ccc2cccc(O)c2c1 + ClCl (chlorine) -> Oc1cccc2ccc(CCl)cc12 + Cl (hydrogen chloride)", "type": "chlorination of a saturated carbon", "delta_h_kj_per_mol": -114}
{"reaction": "Cc1ccc2cccc(O)c2c1 + ClCl (chlorine) -> Cc1cc2c(O)cccc2cc1Cl + Cl (hydrogen chloride)", "type": "chlorination of the aromatic ring", "delta_h_kj_per_mol": -126}
{"reaction": "Cc1ccc2cccc(O)c2c1 + O[N+](=O)[O-] (nitric acid) -> Cc1ccc2ccc([N+](=O)[O-])c(O)c2c1 + O (water)", "type": "nitration of the aromatic ring with nitric acid", "delta_h_kj_per_mol": -149}
{"reaction": "Cc1ccc2cccc(O)c2c1 + ClCl (chlorine) -> Cc1ccc2cccc(O)c2c1Cl + Cl (hydrogen chloride)", "type": "chlorination of the aromatic ring", "delta_h_kj_per_mol": -111}
{"reaction": "Cc1cccc2ccc(Br)cc12 + ClCl (chlorine) -> Cc1cccc2c(Cl)cc(Br)cc12 + Cl (hydrogen chloride)", "type": "chlorination of the aromatic ring", "delta_h_kj_per_mol": -120}
{"reaction": "Cc1cccc2ccc(Br)cc12 + ClCl (chlorine) -> ClCc1cccc2ccc(Br)cc12 + Cl (hydrogen chloride)", "type": "chlorination of a saturated carbon", "delta_h_kj_per_mol": -112}
{"reaction": "Cc1cccc2ccc(Br)cc12 + Cl (hydrogen chloride) -> Cc1cccc2ccc(Cl)cc12 + Br (hydrogen bromide)", "type": "exchange of bromine for chlorine", "delta_h_kj_per_mol": 5}
{"reaction": "Cc1cccc2ccc(Br)cc12 + O[N+](=O)[O-] (nitric acid) -> Cc1cccc2c([N+](=O)[O-])cc(Br)cc12 + O (water)", "type": "nitration of the aromatic ring with nitric acid", "delta_h_kj_per_mol": -106}
{"reaction": "Cc1cccc2ccc(C(C)C)cc12 + C (methane) -> CCC (propane) + Cc1ccc2cccc(C)c2c1", "type": "exchange of groups with methane", "delta_h_kj_per_mol": 16}
{"reaction": "Cc1cccc2ccc(C(C)C)cc12 + ClCl (chlorine) -> Cc1cccc2ccc(C(C)C)c(Cl)c12 + Cl (hydrogen chloride)", "type": "chlorination of the aromatic ring", "delta_h_kj_per_mol": -91}
{"reaction": "Cc1cccc2ccc(C(C)C)cc12 + ClCl (chlorine) -> Cc1cccc2ccc(C(C)(C)Cl)cc12 + Cl (hydrogen chloride)", "type": "chlorination of a saturated carbon", "delta_h_kj_per_mol": -132}
{"reaction": "Cc1cccc2ccc(C(C)C)cc12 + O[N+](=O)[O-] (nitric acid) -> Cc1cccc2c([N+](=O)[O-])cc(C(C)C)cc12 + O (water)", "type": "nitration of the aromatic ring with nitric acid", "delta_h_kj_per_mol": -115}
{"reaction": "Cc1cccc2ccc(C(N)=O)cc12 + O[N+](=O)[O-] (nitric acid) -> Cc1cccc2c([N+](=O)[O-])cc(C(N)=O)cc12 + O (water)", "type": "nitration of the aromatic ring with nitric acid", "delta_h_kj_per_mol": -110}
{"reaction": "Cc1cccc2ccc(C(N)=O)cc12 + ClCl (chlorine) -> Cc1cccc2c(Cl)cc(C(N)=O)cc12 + Cl (hydrogen chloride)", "type": "chlorination of the aromatic ring", "delta_h_kj_per_mol": -121}
{"reaction": "Cc1cccc2ccc(C(N)=O)cc12 + C (methane) -> Cc1ccc2cccc(C)c2c1 + NC=O (formamide)", "type": "exchange of groups with methane", "delta_h_kj_per_mol": 34}
{"reaction": "Cc1cccc2ccc(C(N)=O)cc12 + ClCl (chlorine) -> NC(=O)c1ccc2cccc(CCl)c2c1 + Cl (hydrogen chloride)", "type": "chlorination of a saturated carbon", "delta_h_kj_per_mol": -115}
{"reaction": "Cc1cccc2ccc(C3CC3)cc12 + O[N+](=O)[O-] (nitric acid) -> Cc1c([N+](=O)[O-])ccc2ccc(C3CC3)cc12 + O (water)", "type": "nitration of the aromatic ring with nitric acid", "delta_h_kj_per_mol": -116}
{"reaction": "Cc1cccc2ccc(C3CC3)cc12 + [H][H] (hydrogen) -> CCCc1ccc2cccc(C)c2c1", "type": "opening of the three-membered ring with hydrogen", "delta_h_kj_per_mol": -149}
{"reaction": "Cc1cccc2ccc(C3CC3)cc12 + ClCl (chlorine) -> Cc1cc(Cl)cc2ccc(C3CC3)cc12 + Cl (hydrogen chloride)", "type": "chlorination of the aromatic ring", "delta_h_kj_per_mol": -125}
{"reaction": "Cc1cccc2ccc(C3CC3)cc12 + [H][H] (hydrogen) -> Cc1cccc2ccc(C(C)C)cc12", "type": "opening of the three-membered ring with hydrogen", "delta_h_kj_per_mol": -153}